Conformers of CON1CCC(C#N)CC1, calculated (isolated molecules, atoms numbered as in the SMILES, hydrogens last, ±0.1 kcal/mol)

| conformer | shape | relative energy (kcal/mol) |
| --- | --- | --- |
| 1 | C1-O2-N3-C4 -122°; O2 on N3 equatorial; C7 on C6 equatorial | 0.00 |
| 2 | C1-O2-N3-C4 -121°; O2 on N3 equatorial; C7 on C6 axial | 0.11 |
| 3 | C1-O2-N3-C4 64°; O2 on N3 equatorial; C7 on C6 axial | 5.00 |
| 4 | C1-O2-N3-C4 -107° | 6.42 |
| 5 | C1-O2-N3-C4 -120° | 6.45 |